**Computed geometry and vibrations of CO[C@@H]1C[C@@H](C[C@@H](O)/C=C/O[C@H]2CCCCC[C@H]2N)S1, C15H27NO3S (isolated molecules, Å, at the energy minimum)**

Vibrational wavenumbers, cm⁻¹: 2, 17, 29, 36, 52, 64, 94, 125, 131, 144, 160, 174, 199, 223, 233, 248, 251, 258, 269, 295, 315, 330, 339, 374, 381, 413, 420, 429, 461, 494, 498, 532, 574, 575, 629, 682, 696, 742, 781, 795, 832, 852, 869, 872, 890, 896, 906, 943, 965, 971, 975, 995, 1006, 1022, 1039, 1052, 1060, 1065, 1079, 1107, 1115, 1125, 1128, 1153, 1181, 1183, 1184, 1202, 1207, 1218, 1226, 1230, 1235, 1241, 1266, 1276, 1281, 1293, 1299, 1300, 1308, 1328, 1346, 1352, 1364, 1375, 1384, 1390, 1393, 1397, 1398, 1398, 1412, 1431, 1434, 1444, 1477, 1482, 1483, 1487, 1492, 1496, 1500, 1501, 1510, 1513, 1655, 1692, 2982, 2984, 3002, 3014, 3015, 3028, 3032, 3040, 3040, 3042, 3050, 3054, 3062, 3063, 3070, 3078, 3082, 3087, 3097, 3103, 3130, 3152, 3173, 3180, 3489, 3573, 3831
Zero-point energy: 1089.2 kJ/mol
Entropy at 298.15 K (vibrations below 60 cm^-1 counted as 60): 642.5 J/(mol K)
Rotational constants (GHz): 0.564, 0.111, 0.104

47
CO[C@@H]1C[C@@H](C[C@@H](O)/C=C/O[C@H]2CCCCC[C@H]2N)S1
H 0.62 1.36 -4.95
H 2.50 0.50 3.08
H -0.50 -0.57 -1.46
H 1.17 0.41 5.84
H 1.89 -0.66 -4.14
C 0.98 -0.89 -3.57
H -0.08 -1.42 -5.36
H 1.32 -1.39 -2.66
C 1.75 0.22 2.33
N -0.15 1.17 -4.33
H -0.41 2.57 0.16
S 0.46 -1.34 4.28
O 3.04 1.60 0.93
H -1.55 -0.55 7.88
H -0.51 2.07 -4.03
H -1.58 -3.13 -4.28
H -2.58 0.86 -3.12
H -3.24 -1.60 -3.75
H -0.36 -0.20 2.26
H -2.17 -0.68 -4.78
C -0.14 1.65 -0.35
H 1.11 0.99 -2.62
O -0.84 0.23 6.16
H 0.22 -0.40 7.82
C 0.89 0.91 0.08
H 1.21 0.01 -0.42
H 1.23 2.21 1.72
C -2.17 -0.07 -2.72
H -0.59 -1.68 6.89
C -2.25 -1.15 -3.81
H 2.10 -0.70 1.86
C 0.13 -1.86 -4.38
C 0.01 1.05 4.05
C 0.25 0.20 5.30
C -1.20 -2.26 -3.74
H 0.73 -2.75 -4.56
C -0.79 0.23 -2.15
H 3.02 2.17 0.16
C 1.68 1.32 1.28
C -0.67 -0.65 7.25
C 0.34 0.43 -3.16
O -0.97 1.43 -1.39
C 0.41 -0.01 3.00
H -1.04 -2.59 -2.71
H 0.60 1.97 4.01
H -2.80 -0.35 -1.87
H -1.04 1.31 4.00